## Reaction enthalpies from bond strengths, calculated (gas phase, 298.15 K, bond dissociation enthalpies in kcal/mol, ±0.5 kcal/mol)

CC#Cc1ccncc1 + N → CN + C#Cc1ccncc1
Broken: C-C in CC#Cc1ccncc1 126.0, N-H in N 107.2
Formed: C-N in CN 84.2, C-H in C#Cc1ccncc1 132.9
ΔH = 233.2 - 217.1 = 16.1 kcal/mol